Conformers, computed (isolated molecules, atoms numbered as in the SMILES, hydrogens last, ±0.004 eV)

FC1CCNCC1

conformer,shape,energy above the lowest (eV)
1,F1 on C2 axial,0.000
2,F1 on C2 equatorial,0.024
3,differs in other angles,0.291

CC(=O)[C@@H]1C[C@@](F)(C(F)(F)F)O[C@@H]1C(C)C

conformer,shape,energy above the lowest (eV)
1,C1-C2-C4-C5 45°; C5-C6-C8-F9 61°; O12-C13-C14-C15 178°,0.000
2,C1-C2-C4-C5 -157°; C5-C6-C8-F9 176°; O12-C13-C14-C15 42°,0.010
3,C1-C2-C4-C5 -24°; C5-C6-C8-F9 56°; O12-C13-C14-C15 55°,0.071
4,C1-C2-C4-C5 -85°; C5-C6-C8-F9 -58°; O12-C13-C14-C15 -177°,0.075
5,C1-C2-C4-C5 -154°; C5-C6-C8-F9 -179°; O12-C13-C14-C15 49°,0.108

CC(=O)[C@@H]1C[C@@](F)(C(F)(F)F)O[C@H]1C(C)C

conformer,shape,energy above the lowest (eV)
1,C1-C2-C4-C5 -139°; C5-C6-C8-F9 56°; O12-C13-C14-C15 -64°,0.000
2,C1-C2-C4-C5 -34°; C5-C6-C8-F9 59°; O12-C13-C14-C15 64°,0.001
3,C1-C2-C4-C5 -111°; C5-C6-C8-F9 55°; O12-C13-C14-C15 59°,0.005
4,C1-C2-C4-C5 -40°; C5-C6-C8-F9 -179°; O12-C13-C14-C15 -51°,0.011
5,C1-C2-C4-C5 47°; C5-C6-C8-F9 60°; O12-C13-C14-C15 -56°,0.015

CC(=O)[C@@H]1C[C@](F)(C(F)(F)F)O[C@@H]1C(C)C

conformer,shape,energy above the lowest (eV)
1,C1-C2-C4-C5 -164°; C5-C6-C8-F9 60°; O12-C13-C14-C15 -57°,0.000
2,C1-C2-C4-C5 -20°; C5-C6-C8-F9 -59°; O12-C13-C14-C15 58°,0.054
3,C1-C2-C4-C5 -154°; C5-C6-C8-F9 60°; O12-C13-C14-C15 168°,0.071
4,C1-C2-C4-C5 -104°; C5-C6-C8-F9 -59°; O12-C13-C14-C15 -177°,0.095

CC(=O)[C@@H]1C[C@](F)(C(F)(F)F)O[C@H]1C(C)C

conformer,shape,energy above the lowest (eV)
1,C1-C2-C4-C5 -97°; C5-C6-C8-F9 -180°; O12-C13-C14-C15 179°,0.000
2,C1-C2-C4-C5 -105°; C5-C6-C8-F9 -59°; O12-C13-C14-C15 60°,0.020
3,C1-C2-C4-C5 73°; C5-C6-C8-F9 60°; O12-C13-C14-C15 -180°,0.055

NC(=O)NNc1oncc1[C@@H](O)c1ccccc1

conformer,shape,energy above the lowest (eV)
1,H19-N1-C2-O3 -162°; N1-C2-N4-N5 -29°; C2-N4-N5-C6 -102°; N4-N5-C6-O7 -146°; C9-C10-C11-O12 118°; hydrogen bond O12-H···O3 1.96 Å,0.000
2,H19-N1-C2-O3 -159°; N1-C2-N4-N5 -12°; C2-N4-N5-C6 -116°; N4-N5-C6-O7 -154°; C9-C10-C11-O12 118°; hydrogen bond N4-H···O12 2.24 Å,0.093
3,H19-N1-C2-O3 -21°; N1-C2-N4-N5 0°; C2-N4-N5-C6 99°; N4-N5-C6-O7 159°; C9-C10-C11-O12 106°,0.105
4,H19-N1-C2-O3 151°; N1-C2-N4-N5 -171°; C2-N4-N5-C6 -87°; N4-N5-C6-O7 -66°; C9-C10-C11-O12 -142°; hydrogen bond N5-H···O12 2.20 Å,0.107
5,H19-N1-C2-O3 -11°; N1-C2-N4-N5 177°; C2-N4-N5-C6 90°; N4-N5-C6-O7 -154°; C9-C10-C11-O12 -19°,0.110